**Reaction thermochemistry, calculated (gas phase, 298.15 K, machine-learned potential, ±0.7 kcal/mol)**

reaction: type; reaction enthalpy (kcal/mol); Gibbs energy of reaction (kcal/mol)
CCC1COC(C(C)(C)C)C1 + chlorine (ClCl) ⇌ CCC1CC(C(C)(C)C)OC1Cl + hydrogen chloride (Cl): chlorination of a saturated carbon; -35.9; -34.6
CCC1COC(C(C)(C)C)C1 + methane (C) ⇌ ethane (CC) + CC1COC(C(C)(C)C)C1: exchange of groups with methane; 2.6; 1.8
CCC1COC(C(C)(C)C)C1 + chlorine (ClCl) ⇌ CCC1(Cl)COC(C(C)(C)C)C1 + hydrogen chloride (Cl): chlorination of a saturated carbon; -32.7; -31.6
CCC1COC(C(C)=O)C1 + hydroxylamine (NO) ⇌ CCC1COC(C(C)=NO)C1 + water (O): oxime formation; -11.3; -9.9
CCC1COC(C(C)=O)C1 + chlorine (ClCl) ⇌ CCC1(Cl)COC(C(C)=O)C1 + hydrogen chloride (Cl): chlorination of a saturated carbon; -32.8; -31.5
CCC1COC(C(C)=O)C1 + methylamine (CN) ⇌ CCC1COC(C(C)=NC)C1 + water (O): imine formation with methylamine; -0.7; 0.1
CCC1COC(C(C)=O)C1 + hydrogen cyanide (C#N) ⇌ CCC1COC(C(C)(O)C#N)C1: addition of hydrogen cyanide to the carbonyl group; -14.7; -2.6
CCC1COC(C(C)=O)C1 + hydrogen ([H][H]) ⇌ CCC1COC(C(C)O)C1: hydrogenation of the C=O bond; -17.0; -7.7
CCC1COC(C(C)=O)C1 + methanol (CO) ⇌ CCC1COC(C(C)(O)OC)C1: addition of methanol to the carbonyl group; -11.5; 2.3
CCC1COC(C(C)=O)C1 + water (O) ⇌ CCC1COC(C(C)(O)O)C1: hydration of the carbonyl group; -8.5; 4.1
CCC1COC(C(C)=O)C1 + methane (C) ⇌ ethane (CC) + CC(=O)C1CC(C)CO1: exchange of groups with methane; 2.6; 1.6